Reaction enthalpies from bond strengths, computed (isolated molecules, 298.15 K, bond dissociation enthalpies in kJ/mol, machine-learned potential, ±2 kJ/mol)

Sc1cocc1C1CC1 + ammonia (N) -> aminocyclopropane (NC1CC1) + Sc1ccoc1; broken C-C in Sc1cocc1C1CC1 505.9, N-H in ammonia (N) 448.6; formed C-N in aminocyclopropane (NC1CC1) 400.2, C-H in Sc1ccoc1 500.2; ΔH 954.5 - 900.4 = 54.1 kJ/mol

C=CN1CCCC1=O + hydrogen peroxide (OO) -> water (O) + C=C(O)N1CCCC1=O; broken H-C in C=CN1CCCC1=O 468.2, O-O in hydrogen peroxide (OO) 209.5; formed H-O in water (O) 496.4, C-O in C=C(O)N1CCCC1=O 479.4; ΔH 677.7 - 975.8 = -298.1 kJ/mol

C#CC(C)CC(C)C + hydrogen peroxide (OO) -> CC(C)CC(C)O + hydroxyacetylene (C#CO); broken C-C in C#CC(C)CC(C)C 517.4, O-O in hydrogen peroxide (OO) 209.5; formed C-O in CC(C)CC(C)O 398.1, C-O in hydroxyacetylene (C#CO) 512.3; ΔH 726.9 - 910.4 = -183.5 kJ/mol

CCCC(=O)CC(O)CC + hydrogen sulfide (S) -> CCCS + CCC(O)CC=O; broken C-C in CCCC(=O)CC(O)CC 355.9, S-H in hydrogen sulfide (S) 380.5; formed C-S in CCCS 312.7, C-H in CCC(O)CC=O 376.2; ΔH 736.4 - 688.9 = 47.5 kJ/mol

NCc1c[nH]c2cc(-c3ccccc3)ccc12 + hydrogen chloride (Cl) -> NCc1c[nH]c2cc(Cl)ccc12 + benzene (c1ccccc1); broken C-C in NCc1c[nH]c2cc(-c3ccccc3)ccc12 494.5, Cl-H in hydrogen chloride (Cl) 431.1; formed C-Cl in NCc1c[nH]c2cc(Cl)ccc12 406.2, C-H in benzene (c1ccccc1) 471.0; ΔH 925.6 - 877.2 = 48.4 kJ/mol